Calculated effects of one substituent (isolated molecules, 298.15 K, from a machine-learned potential, ±0.5 kcal/mol):

**Bond dissociation enthalpy**

substituent	molecule	product	bond dissociation enthalpy (kcal/mol)
vinyl	C=CCC(N)CC(F)(F)F	C=C[CH]C(N)CC(F)(F)F + [H]	86.4
phenyl	NC(Cc1ccccc1)CC(F)(F)F	NC([CH]c1ccccc1)CC(F)(F)F + [H]	89.7
ethynyl	C#CCC(N)CC(F)(F)F	C#C[CH]C(N)CC(F)(F)F + [H]	90.7
acetamido	CC(=O)NCC(N)CC(F)(F)F	CC(=O)N[CH]C(N)CC(F)(F)F + [H]	92.2
amino	NCC(N)CC(F)(F)F	N[CH]C(N)CC(F)(F)F + [H]	92.4
formyl	NC(CC=O)CC(F)(F)F	NC([CH]C=O)CC(F)(F)F + [H]	92.9
mercapto	NC(CS)CC(F)(F)F	NC([CH]S)CC(F)(F)F + [H]	93.5
methylthio	CSCC(N)CC(F)(F)F	CS[CH]C(N)CC(F)(F)F + [H]	93.6
hydroxy	NC(CO)CC(F)(F)F	NC([CH]O)CC(F)(F)F + [H]	94.6
cyano	N#CCC(N)CC(F)(F)F	N#C[CH]C(N)CC(F)(F)F + [H]	94.6
acetyl	CC(=O)CC(N)CC(F)(F)F	CC(=O)[CH]C(N)CC(F)(F)F + [H]	95.1
dimethylamino	CN(C)CC(N)CC(F)(F)F	CN(C)[CH]C(N)CC(F)(F)F + [H]	95.2
methoxycarbonyl	COC(=O)CC(N)CC(F)(F)F	COC(=O)[CH]C(N)CC(F)(F)F + [H]	95.8
methoxy	COCC(N)CC(F)(F)F	CO[CH]C(N)CC(F)(F)F + [H]	96.2
carbamoyl	NC(=O)CC(N)CC(F)(F)F	NC(=O)[CH]C(N)CC(F)(F)F + [H]	97.1
nitro	NC(C[N+](=O)[O-])CC(F)(F)F	NC([CH][N+](=O)[O-])CC(F)(F)F + [H]	97.2
carboxy	NC(CC(=O)O)CC(F)(F)F	NC([CH]C(=O)O)CC(F)(F)F + [H]	97.2
tert-butyl	CC(C)(C)CC(N)CC(F)(F)F	CC(C)(C)[CH]C(N)CC(F)(F)F + [H]	98.2
cyclopropyl	NC(CC1CC1)CC(F)(F)F	NC([CH]C1CC1)CC(F)(F)F + [H]	98.5
chloro	NC(CCl)CC(F)(F)F	NC([CH]Cl)CC(F)(F)F + [H]	98.5
ethyl	CCCC(N)CC(F)(F)F	CC[CH]C(N)CC(F)(F)F + [H]	99.2
methyl	CCC(N)CC(F)(F)F	C[CH]C(N)CC(F)(F)F + [H]	99.3
bromo	NC(CBr)CC(F)(F)F	NC([CH]Br)CC(F)(F)F + [H]	99.6
isopropyl	CC(C)CC(N)CC(F)(F)F	CC(C)[CH]C(N)CC(F)(F)F + [H]	99.6
benzyl	NC(CCc1ccccc1)CC(F)(F)F	NC([CH]Cc1ccccc1)CC(F)(F)F + [H]	99.6
aminomethyl	NCCC(N)CC(F)(F)F	NC[CH]C(N)CC(F)(F)F + [H]	99.7
acetoxy	CC(=O)OCC(N)CC(F)(F)F	CC(=O)O[CH]C(N)CC(F)(F)F + [H]	99.9
fluoro	NC(CF)CC(F)(F)F	NC([CH]F)CC(F)(F)F + [H]	100.7
hydroxymethyl	NC(CCO)CC(F)(F)F	NC([CH]CO)CC(F)(F)F + [H]	100.9
methylsulfonyl	CS(=O)(=O)CC(N)CC(F)(F)F	CS(=O)(=O)[CH]C(N)CC(F)(F)F + [H]	101.6
trifluoromethyl	NC(CC(F)(F)F)CC(F)(F)F	NC([CH]C(F)(F)F)CC(F)(F)F + [H]	102.5
H	CC(N)CC(F)(F)F	[CH2]C(N)CC(F)(F)F + [H]	102.6

substituent	molecule	product	bond dissociation enthalpy (kcal/mol)
bromo	CC(=O)COC(=O)CBr	CC(=O)C[O] + O=[C]CBr	97.0
dimethylamino	CC(=O)COC(=O)CN(C)C	CC(=O)C[O] + CN(C)C[C]=O	97.1
chloro	CC(=O)COC(=O)CCl	CC(=O)C[O] + O=[C]CCl	97.6
amino	CC(=O)COC(=O)CN	CC(=O)C[O] + NC[C]=O	98.1
methoxy	COCC(=O)OCC(C)=O	COC[C]=O + CC(=O)C[O]	98.5
mercapto	CC(=O)COC(=O)CS	CC(=O)C[O] + O=[C]CS	98.5
fluoro	CC(=O)COC(=O)CF	CC(=O)C[O] + O=[C]CF	98.7
dimethoxyphosphoryloxy	COP(=O)(OC)OCC(=O)OCC(C)=O	COP(=O)(OC)OC[C]=O + CC(=O)C[O]	98.7
methylthio	CSCC(=O)OCC(C)=O	CSC[C]=O + CC(=O)C[O]	98.8
diazomethyl	CC(=O)COC(=O)CC=[N+]=[N-]	CC(=O)C[O] + [N-]=[N+]=CC[C]=O	98.9
ethynyl	C#CCC(=O)OCC(C)=O	C#CC[C]=O + CC(=O)C[O]	99.1
H	CC(=O)COC(C)=O	CC(=O)C[O] + C[C]=O	99.2
cyclopropyl	CC(=O)COC(=O)CC1CC1	CC(=O)C[O] + O=[C]CC1CC1	99.3
ethyl	CCCC(=O)OCC(C)=O	CCC[C]=O + CC(=O)C[O]	99.3
vinyl	C=CCC(=O)OCC(C)=O	C=CC[C]=O + CC(=O)C[O]	99.3
methyl	CCC(=O)OCC(C)=O	CC[C]=O + CC(=O)C[O]	99.3
tert-butyl	CC(=O)COC(=O)CC(C)(C)C	CC(=O)C[O] + CC(C)(C)C[C]=O	99.4
nitro	CC(=O)COC(=O)C[N+](=O)[O-]	CC(=O)C[O] + O=[C]C[N+](=O)[O-]	99.5
trifluoromethyl	CC(=O)COC(=O)CC(F)(F)F	CC(=O)C[O] + O=[C]CC(F)(F)F	99.5
4-(trifluoromethyl)phenyl	CC(=O)COC(=O)Cc1ccc(C(F)(F)F)cc1	CC(=O)C[O] + O=[C]Cc1ccc(C(F)(F)F)cc1	99.5
methoxycarbonyl	COC(=O)CC(=O)OCC(C)=O	COC(=O)C[C]=O + CC(=O)C[O]	99.5
azidocarbonyl	CC(=O)COC(=O)CC(=O)N=[N+]=[N-]	CC(=O)C[O] + [N-]=[N+]=NC(=O)C[C]=O	99.5
isopropyl	CC(=O)COC(=O)CC(C)C	CC(=O)C[O] + CC(C)C[C]=O	99.5
formyl	CC(=O)COC(=O)CC=O	CC(=O)C[O] + O=[C]CC=O	99.8
hydroperoxy	CC(=O)COC(=O)COO	CC(=O)C[O] + O=[C]COO	99.8
acetoxy	CC(=O)COC(=O)COC(C)=O	CC(=O)C[O] + CC(=O)OC[C]=O	99.9
phenyl	CC(=O)COC(=O)Cc1ccccc1	CC(=O)C[O] + O=[C]Cc1ccccc1	100.0
acetyl	CC(=O)COC(=O)CC(C)=O	CC(=O)C[O] + CC(=O)C[C]=O	100.0
aminomethyl	CC(=O)COC(=O)CCN	CC(=O)C[O] + NCC[C]=O	100.1
carboxy	CC(=O)COC(=O)CC(=O)O	CC(=O)C[O] + O=[C]CC(=O)O	100.2
methylsulfonyloxy	CC(=O)COC(=O)COS(C)(=O)=O	CC(=O)C[O] + CS(=O)(=O)OC[C]=O	100.3
cyano	CC(=O)COC(=O)CC#N	CC(=O)C[O] + N#CC[C]=O	100.3
trimethylsilyl	CC(=O)COC(=O)C[Si](C)(C)C	CC(=O)C[O] + C[Si](C)(C)C[C]=O	100.5
hydroxy	CC(=O)COC(=O)CO	CC(=O)C[O] + O=[C]CO	100.5
acetamido	CC(=O)COC(=O)CNC(C)=O	CC(=O)C[O] + CC(=O)NC[C]=O	100.6
methylsulfonyl	CC(=O)COC(=O)CS(C)(=O)=O	CC(=O)C[O] + CS(=O)(=O)C[C]=O	101.2
hydroxymethyl	CC(=O)COC(=O)CCO	CC(=O)C[O] + O=[C]CCO	101.2
carbamoyl	CC(=O)COC(=O)CC(N)=O	CC(=O)C[O] + NC(=O)C[C]=O	101.6
dimethylphosphoryl	CC(=O)COC(=O)CP(C)(C)=O	CC(=O)C[O] + CP(C)(=O)C[C]=O	102.3
dihydroxyboryl	CC(=O)COC(=O)CB(O)O	CC(=O)C[O] + O=[C]CB(O)O	103.0

**Deprotonation enthalpy**

substituent	molecule	product	deprotonation enthalpy (kcal/mol)
acetamido	CC(=O)NCCC(Br)C(N)=O	CC(=O)NCC[C-](Br)C(N)=O	350.2
4-cyanophenyl	N#Cc1ccc(CCC(Br)C(N)=O)cc1	N#Cc1ccc(CC[C-](Br)C(N)=O)cc1	352.7
formyl	NC(=O)C(Br)CCC=O	NC(=O)[C-](Br)CCC=O	358.7
phenyl	NC(=O)C(Br)CCc1ccccc1	NC(=O)[C-](Br)CCc1ccccc1	361.5
cyclobutyl	NC(=O)C(Br)CCC1CCC1	NC(=O)[C-](Br)CCC1CCC1	361.6
2-furyl	NC(=O)C(Br)CCc1ccco1	NC(=O)[C-](Br)CCc1ccco1	361.7
dimethylamino	CN(C)CCC(Br)C(N)=O	CN(C)CC[C-](Br)C(N)=O	364.2
H	CCC(Br)C(N)=O	CC[C-](Br)C(N)=O	364.9